Isomers, computed (gas phase, 298.15 K, ±1 kJ/mol)

C11H13NO2:

isomer,relative enthalpy (kJ/mol)
O=C[C@@H](/C=C\CCO)c1ccncc1,0
O=C[C@@H](/C=C/CCO)c1ccncc1,4

C5H5ClO4:

isomer,relative enthalpy (kJ/mol)
O=C(O)COC(=O)/C=C\Cl,12
O=C(O)COC(=O)/C=C/Cl,0

C12H12O2:

isomer,relative enthalpy (kJ/mol)
C=C[C@@H]1C[C@@H](c2ccccc2)OC1=O,1
C=C[C@@H]1C[C@H](c2ccccc2)OC1=O,0